Computed isomers (isolated molecules, 298.15 K)

C6H9ClO4 (±0.9 kJ/mol)

{"isomer": "CO[C@@]1(C(=O)O)OCC[C@@H]1Cl", "relative_enthalpy_kj_per_mol": 0}
{"isomer": "CO[C@@]1(C(=O)O)OCC[C@H]1Cl", "relative_enthalpy_kj_per_mol": 11}

C10H12N2S2 (±3 kJ/mol)

{"isomer": "N#CCCSSCc1ccc(N)cc1", "relative_enthalpy_kj_per_mol": 0}
{"isomer": "c1cnc2c(c1)SC[C@@H]1NCSC[C@@H]21", "relative_enthalpy_kj_per_mol": 23}
{"isomer": "CSc1cc(N(C)C)cc2scnc12", "relative_enthalpy_kj_per_mol": 46}

C14H21OP (±3 kJ/mol)

{"isomer": "CP(C)(=O)[C@@H]1CCC[C@H](c2ccccc2)C1", "relative_enthalpy_kj_per_mol": 0}
{"isomer": "CP(C)(=O)[C@@H]1CCC[C@H]1Cc1ccccc1", "relative_enthalpy_kj_per_mol": 11}
{"isomer": "CP(C)[C@H]1CC[C@H](Oc2ccccc2)CC1", "relative_enthalpy_kj_per_mol": 177}
{"isomer": "COc1ccccc1C[C@@H]1CC[C@H]1P(C)C", "relative_enthalpy_kj_per_mol": 277}
{"isomer": "CC(C)CCc1ccc2c(c1P(C)C)CO2", "relative_enthalpy_kj_per_mol": 309}

C15H23F2NO2 (±1.3 kJ/mol)

{"isomer": "O=C(OC1C[C@@H]2CCCC[C@H]2C1)N1CCC[C@@H]1C(F)F", "relative_enthalpy_kj_per_mol": 0}
{"isomer": "O=C(OC1C[C@@H]2CCCC[C@H]2C1)N1CCC[C@H]1C(F)F", "relative_enthalpy_kj_per_mol": 0}
{"isomer": "O=C(O[C@H]1C[C@H]2CCCC[C@H]2C1)N1CCC[C@@H]1C(F)F", "relative_enthalpy_kj_per_mol": 3}
{"isomer": "O=C(O[C@@H]1C[C@H]2CCCC[C@H]2C1)N1CCC[C@@H]1C(F)F", "relative_enthalpy_kj_per_mol": 7}

C15H18O2 (±1.1 kJ/mol)

{"isomer": "C=C[C@@H](CC(=O)O)C[C@@H](C=C)c1ccccc1", "relative_enthalpy_kj_per_mol": 0}
{"isomer": "C=C[C@@H](CC(=O)O)C[C@H](C=C)c1ccccc1", "relative_enthalpy_kj_per_mol": 1}

C8H8O2 (±0.8 kJ/mol)

{"isomer": "C#CC/C=C/C=C/C(=O)O", "relative_enthalpy_kj_per_mol": 0}
{"isomer": "C#CC/C=C/C=C\\C(=O)O", "relative_enthalpy_kj_per_mol": 8}
{"isomer": "C#CC/C=C\\C=C\\C(=O)O", "relative_enthalpy_kj_per_mol": 9}
{"isomer": "C#CC/C=C\\C=C/C(=O)O", "relative_enthalpy_kj_per_mol": 18}